Calculated enthalpies of homolysis of N=C=NCCCl (gas phase, 298.15 K, from a machine-learned potential, ±0.4 kcal/mol):

| bond | radicals formed | enthalpy of homolysis (kcal/mol) |
| --- | --- | --- |
| C-N | [N]=C=N + [CH2]CCl | 74.5 |
| C-C | [CH2]N=C=N + [CH2]Cl | 81.9 |
| C-Cl | [CH2]CN=C=N + chlorine atom, [Cl] | 85.8 |
| N-H | [N]=C=NCCCl + hydrogen atom, [H] | 90.2 |
| C-H | N=C=N[CH]CCl + hydrogen atom, [H] | 91.7 |
| C-H | N=C=NC[CH]Cl + hydrogen atom, [H] | 98.9 |